Calculated positions (Å), relaxed molecules. Atoms in the order of the SMILES, hydrogens last

## C=C[C@@H](COC)C[C@@H](C=C)C(=C)C

33
C=C[C@@H](COC)C[C@@H](C=C)C(=C)C
C 2.354 0.872 -2.182
C 1.542 -0.102 -1.773
C 0.104 0.084 -1.394
C -0.773 -0.622 -2.418
O -2.129 -0.393 -2.107
C -2.981 -1.036 -3.023
C -0.183 -0.459 0.009
C 0.652 0.193 1.116
C 0.394 1.682 1.158
C -0.367 2.309 2.053
C 0.474 -0.452 2.470
C -0.547 -1.257 2.778
C 1.545 -0.135 3.473
H 2.009 1.895 -2.258
H 3.383 0.672 -2.448
H 1.926 -1.117 -1.704
H -0.140 1.148 -1.435
H -0.563 -1.702 -2.410
H -0.550 -0.246 -3.424
H -2.807 -0.681 -4.044
H -4.003 -0.807 -2.734
H -2.836 -2.122 -3.003
H -1.244 -0.317 0.218
H 0.009 -1.537 0.008
H 1.708 0.068 0.847
H 0.855 2.262 0.366
H -0.846 1.772 2.862
H -0.530 3.375 1.994
H -0.623 -1.692 3.765
H -1.321 -1.505 2.068
H 2.513 -0.497 3.120
H 1.639 0.941 3.615
H 1.336 -0.598 4.436

Bonds of each atom but hydrogen, with their lengths:
C1: C2 1.332, H14 1.082, H15 1.081
C2: C1 1.332, C3 1.499, H16 1.087
C3: C2 1.499, C4 1.522, C7 1.532, H17 1.092
C4: C3 1.522, O5 1.410, H18 1.100, H19 1.097
O5: C4 1.410, C6 1.407
C6: O5 1.407, H20 1.095, H21 1.086, H22 1.096
C7: C3 1.532, C8 1.532, H23 1.091, H24 1.095
C8: C7 1.532, C9 1.512, C11 1.510, H25 1.097
C9: C8 1.512, C10 1.332, H26 1.085
C10: C9 1.332, H27 1.083, H28 1.080
C11: C8 1.510, C12 1.336, C13 1.501
C12: C11 1.336, H29 1.081, H30 1.079
C13: C11 1.501, H31 1.092, H32 1.089, H33 1.089

## COC(=O)[C@@H]1C=C(c2ccco2)C1

23
COC(=O)[C@@H]1C=C(c2ccco2)C1
C -1.706 2.515 -3.322
O -1.395 2.369 -1.933
C -1.534 1.117 -1.461
O -1.899 0.190 -2.137
C -1.142 1.056 -0.011
C 0.357 0.973 0.231
C 0.282 -0.244 0.802
C 1.221 -1.157 1.383
C 1.063 -2.388 1.947
C 2.365 -2.818 2.347
C 3.211 -1.818 1.996
O 2.537 -0.797 1.407
C -1.221 -0.351 0.649
H -1.554 3.565 -3.546
H -2.736 2.226 -3.511
H -1.047 1.895 -3.925
H -1.647 1.856 0.533
H 1.163 1.657 0.015
H 0.131 -2.915 2.055
H 2.633 -3.741 2.827
H 4.272 -1.685 2.092
H -1.782 -0.374 1.583
H -1.573 -1.129 -0.024

Bonds of each atom but hydrogen, with their lengths:
C1: O2 1.431, H14 1.084, H15 1.086, H16 1.087
O2: C1 1.431, C3 1.345
C3: O2 1.345, O4 1.204, C5 1.503
O4: C3 1.204
C5: C3 1.503, C6 1.521, C13 1.556, H17 1.091
C6: C5 1.521, C7 1.346, H18 1.079
C7: C6 1.346, C8 1.433, C13 1.515
C8: C7 1.433, C9 1.363, O12 1.365
C9: C8 1.363, C10 1.428, H19 1.076
C10: C9 1.428, C11 1.356, H20 1.074
C11: C10 1.356, O12 1.358, H21 1.074
O12: C8 1.365, C11 1.358
C13: C5 1.556, C7 1.515, H22 1.090, H23 1.087